Distorted molecules, computed forces (eV/Å, ±0.009) and positions (Å). Atoms in the order of the SMILES, hydrogens last

## N#CC[C@H](Br)COc1ccccc1

Energy above the relaxed shape: 0.422 eV

N1: force (-0.133, 0.653, -0.379); at (-1.259, 1.033, -3.678)
C2: force (0.249, -1.403, 1.195); at (-1.069, -0.045, -3.327)
C3: force (1.517, 1.528, -1.491); at (-0.797, -1.409, -2.741)
C4: force (0.490, 1.282, 0.411); at (-1.550, -1.689, -1.482)
Br5: force (-0.796, -0.090, -0.016); at (-3.416, -1.685, -1.817)
C6: force (-0.454, -0.524, -1.249); at (-1.246, -0.662, -0.380)
O7: force (1.564, 0.250, 1.244); at (0.123, -0.675, -0.196)
C8: force (0.917, -1.250, -2.092); at (0.636, 0.139, 0.829)
C9: force (0.108, -1.800, -1.268); at (2.028, 0.113, 1.011)
C10: force (-0.828, 0.811, 0.818); at (2.619, 0.879, 1.964)
C11: force (1.131, 0.104, 0.298); at (1.811, 1.751, 2.741)
C12: force (0.169, 0.881, 0.363); at (0.451, 1.795, 2.538)
C13: force (-2.634, 1.323, 1.584); at (-0.108, 0.998, 1.532)
H14: force (0.006, -0.472, 0.233); at (-1.029, -2.082, -3.561)
H15: force (-1.234, -0.172, -0.097); at (0.319, -1.425, -2.553)
H16: force (0.138, -1.147, 0.344); at (-1.272, -2.644, -1.131)
H17: force (-0.294, -0.175, 0.949); at (-1.811, -0.943, 0.479)
H18: force (-0.431, 0.787, -0.217); at (-1.559, 0.304, -0.714)
H19: force (-0.489, 0.666, 0.487); at (2.617, -0.605, 0.400)
H20: force (0.466, 0.154, 0.084); at (3.669, 0.790, 2.133)
H21: force (-0.371, -0.357, -0.305); at (2.301, 2.395, 3.483)
H22: force (0.404, -0.877, -0.668); at (-0.156, 2.521, 3.128)
H23: force (0.500, -0.175, -0.226); at (-1.196, 1.075, 1.426)

## C=C[C@H](CN)OC(=O)CBr

Energy above the relaxed shape: 0.427 eV

C1: force (-0.015, -0.004, 0.015); at (-1.698, 1.352, -1.677)
C2: force (0.013, 0.003, 0.004); at (-0.455, 1.104, -1.273)
C3: force (-0.013, -0.004, -0.002); at (-0.119, 0.717, 0.130)
C4: force (-0.067, 0.105, 0.045); at (0.999, 1.549, 0.717)
N5: force (-2.789, 7.245, -0.190); at (1.255, 1.143, 2.092)
O6: force (-0.002, 0.021, 0.018); at (0.375, -0.653, 0.139)
C7: force (0.025, -0.003, 0.002); at (-0.565, -1.607, 0.126)
O8: force (-0.021, 0.000, 0.001); at (-1.749, -1.415, 0.202)
C9: force (-0.010, -0.015, 0.004); at (0.057, -2.972, 0.009)
Br10: force (0.005, 0.003, -0.007); at (0.538, -3.290, -1.842)
H11: force (0.005, 0.005, -0.009); at (-2.532, 1.260, -0.994)
H12: force (-0.002, 0.004, -0.008); at (-1.912, 1.636, -2.697)
H13: force (-0.001, -0.004, -0.003); at (0.376, 1.168, -1.966)
H14: force (0.006, 0.002, -0.008); at (-0.998, 0.761, 0.770)
H15: force (0.001, -0.011, 0.010); at (1.872, 1.474, 0.058)
H16: force (0.004, -0.005, -0.033); at (0.669, 2.588, 0.714)
H17: force (-0.113, 0.103, 0.004); at (1.936, 1.754, 2.519)
H18: force (2.968, -7.453, 0.156); at (1.599, 0.323, 2.102)
H19: force (0.001, 0.007, 0.002); at (0.970, -3.053, 0.586)
H20: force (0.004, -0.002, 0.000); at (-0.667, -3.728, 0.284)

## O=C/C=C/c1ccncc1

Energy above the relaxed shape: 4.009 eV

O1: force (-1.540, 1.933, -7.189); at (-0.082, -2.858, 3.581)
C2: force (0.138, -3.309, 8.854); at (-0.435, -2.485, 2.201)
C3: force (-1.483, 0.386, -4.014); at (-0.021, -1.235, 1.718)
C4: force (0.096, -1.038, 1.836); at (-0.392, -1.000, 0.370)
C5: force (1.103, 0.074, 4.140); at (-0.006, 0.139, -0.439)
C6: force (-3.558, 0.895, -7.961); at (0.827, 1.174, 0.196)
C7: force (3.674, -2.578, 8.096); at (0.947, 2.303, -0.709)
N8: force (1.500, 5.257, -3.859); at (0.579, 2.336, -1.897)
C9: force (-4.707, -7.703, 0.492); at (-0.007, 1.443, -2.490)
C10: force (3.912, 6.750, -1.385); at (-0.466, 0.205, -1.691)
H11: force (1.555, 1.385, -0.249); at (-1.233, -3.217, 1.825)
H12: force (0.387, -0.468, 0.312); at (0.442, -0.453, 2.295)
H13: force (0.735, 0.332, 0.586); at (-1.055, -1.733, -0.147)
H14: force (1.213, -0.129, 3.679); at (1.091, 1.273, 1.148)
H15: force (-0.725, 1.002, -0.654); at (1.720, 2.955, -0.287)
H16: force (0.340, 0.893, -0.605); at (-0.369, 1.395, -3.499)
H17: force (-2.639, -3.682, -2.077); at (-0.961, -0.488, -2.170)

## Clc1ccc(/C=C/C=C\c2ccccc2)cc1

Energy above the relaxed shape: 10.693 eV

Cl1: force (0.253, -0.673, 0.253); at (-0.898, 3.753, 5.459)
C2: force (2.272, 0.705, 6.399); at (-0.509, 2.382, 4.355)
C3: force (9.581, -13.176, 1.705); at (-0.991, 2.579, 3.175)
C4: force (-4.766, -0.882, -6.694); at (-0.544, 1.399, 2.438)
C5: force (7.149, -2.272, 0.619); at (-0.048, 0.181, 2.743)
C6: force (-10.542, 10.627, -5.883); at (0.696, -1.041, 1.756)
C7: force (-0.558, 5.625, 2.061); at (0.256, -1.188, 0.473)
C8: force (0.842, -1.290, -0.885); at (0.742, -2.164, -0.302)
C9: force (-1.814, -1.781, -1.048); at (0.743, -2.354, -1.596)
C10: force (0.712, 6.456, -1.860); at (0.082, -1.470, -2.454)
C11: force (-1.785, 0.353, -2.115); at (-0.560, -1.772, -3.592)
C12: force (-3.475, -2.535, -2.378); at (-0.987, -0.763, -4.543)
C13: force (0.147, 0.789, -2.164); at (-0.678, 0.560, -4.480)
C14: force (-2.005, 2.835, 2.907); at (0.226, 0.929, -3.510)
C15: force (6.062, -1.489, 2.731); at (0.268, 0.058, -2.427)
C16: force (-6.969, 6.420, 1.767); at (0.834, 0.241, 3.903)
C17: force (-0.733, -1.304, -6.663); at (0.377, 1.329, 4.872)
H18: force (-9.038, 9.647, -6.413); at (-1.536, 3.097, 2.751)
H19: force (1.137, 2.025, 3.327); at (-1.051, 1.086, 1.197)
H20: force (6.343, -7.847, 6.521); at (1.151, -1.620, 2.255)
H21: force (0.241, -1.121, 0.986); at (-0.270, -0.323, -0.039)
H22: force (1.654, -3.406, 1.747); at (1.049, -2.894, 0.304)
H23: force (0.968, 0.208, -0.068); at (0.702, -3.389, -1.941)
H24: force (-0.173, -0.723, -0.709); at (-0.860, -2.786, -3.709)
H25: force (2.773, 0.521, 2.684); at (-1.846, -1.064, -5.437)
H26: force (0.061, -1.117, 0.588); at (-0.989, 1.325, -5.233)
H27: force (0.564, -2.901, -0.541); at (0.324, 2.109, -3.305)
H28: force (-2.909, -0.661, -1.365); at (1.209, 0.370, -1.675)
H29: force (2.821, -3.447, 1.416); at (1.385, -0.470, 4.298)
H30: force (1.184, 0.409, 3.074); at (0.762, 1.385, 5.797)

## OB(O)c1cccc(-c2ccccc2)c1

Energy above the relaxed shape: 1.792 eV

O1: force (-1.110, -0.247, 0.065); at (-4.438, -0.022, 1.946)
B2: force (-3.346, -0.583, 0.803); at (-3.410, -0.400, 1.127)
O3: force (0.451, 0.138, -0.044); at (-3.674, -1.331, 0.170)
C4: force (7.043, -3.313, -7.861); at (-2.151, 0.253, 1.412)
C5: force (-0.984, 2.573, 4.089); at (-1.569, 1.054, 2.240)
C6: force (1.279, -0.086, -0.780); at (-0.272, 1.551, 2.296)
C7: force (-0.298, 0.640, 1.031); at (0.653, 1.184, 1.328)
C8: force (-1.394, -0.733, -0.361); at (0.297, 0.311, 0.296)
C9: force (0.030, -0.029, -0.083); at (1.282, -0.083, -0.735)
C10: force (-0.057, 0.017, 0.007); at (2.619, -0.312, -0.396)
C11: force (0.018, -0.015, -0.009); at (3.544, -0.682, -1.364)
C12: force (0.044, -0.004, 0.027); at (3.148, -0.829, -2.689)
C13: force (-0.037, -0.004, -0.019); at (1.822, -0.604, -3.038)
C14: force (0.015, 0.008, 0.009); at (0.897, -0.234, -2.069)
C15: force (-1.721, 1.043, 2.297); at (-1.009, -0.180, 0.262)
H16: force (-0.014, -0.047, -0.032); at (-4.195, 0.651, 2.581)
H17: force (0.012, 0.071, 0.069); at (-4.591, -1.611, 0.190)
H18: force (0.308, 0.605, 0.701); at (-2.268, 1.355, 3.012)
H19: force (-0.096, -0.045, -0.026); at (0.017, 2.231, 3.085)
H20: force (0.006, 0.007, 0.029); at (1.654, 1.593, 1.359)
H21: force (0.017, 0.001, 0.009); at (2.929, -0.221, 0.636)
H22: force (-0.011, 0.002, -0.008); at (4.572, -0.863, -1.081)
H23: force (-0.003, 0.004, 0.001); at (3.868, -1.117, -3.443)
H24: force (0.006, -0.001, 0.007); at (1.506, -0.708, -4.066)
H25: force (-0.003, 0.010, 0.003); at (-0.129, -0.041, -2.351)
H26: force (-0.154, -0.013, 0.075); at (-1.294, -0.875, -0.516)

## CC[C@H](O)[C@H](O)CBr

Energy above the relaxed shape: 9.947 eV

C1: force (-30.221, 0.522, -13.166); at (-0.831, -0.115, 2.625)
C2: force (-1.207, 3.620, 0.124); at (-0.813, 0.297, 1.056)
C3: force (-2.649, -6.932, 0.750); at (0.186, -0.446, 0.189)
O4: force (-7.739, 5.817, 5.203); at (1.499, -0.460, 0.788)
C5: force (3.441, 7.403, 3.549); at (0.037, -0.447, -1.371)
O6: force (-6.283, -2.817, 26.766); at (0.914, -1.177, -1.991)
C7: force (-4.324, -0.650, -4.276); at (0.506, 1.072, -1.465)
Br8: force (0.573, 0.875, -0.646); at (0.636, 1.188, -3.458)
H9: force (2.436, 1.445, 0.991); at (-1.544, -1.089, 2.486)
H10: force (0.738, 0.705, 0.632); at (-1.587, 0.508, 3.074)
H11: force (26.924, -3.141, 9.653); at (-0.098, -0.195, 2.857)
H12: force (-0.702, -0.934, 0.299); at (-0.432, 1.376, 1.007)
H13: force (3.432, -0.793, 0.802); at (-1.994, 0.408, 0.638)
H14: force (1.681, 1.348, 1.010); at (-0.336, -1.556, 0.223)
H15: force (6.263, -5.370, -6.360); at (2.000, -0.882, 0.272)
H16: force (-3.171, -0.682, -1.047); at (-0.952, -0.482, -1.566)
H17: force (7.715, -0.371, -26.368); at (1.150, -1.220, -2.683)
H18: force (1.275, -0.744, 1.090); at (-0.337, 1.816, -1.414)
H19: force (1.818, 0.699, 0.994); at (1.439, 1.230, -1.067)

## C=COO

Energy above the relaxed shape: 0.078 eV

C1: force (2.275, 0.268, 1.037); at (-1.122, -0.137, 0.004)
C2: force (-0.111, -0.261, -0.765); at (0.002, -0.225, -0.711)
O3: force (-0.429, -0.080, 0.051); at (1.304, -0.099, -0.297)
O4: force (0.333, 1.106, -0.129); at (1.330, 0.129, 1.131)
H5: force (-1.703, -0.252, -0.943); at (-2.028, -0.271, -0.465)
H6: force (-0.068, -0.005, -0.217); at (-1.083, 0.041, 1.071)
H7: force (-0.051, 0.227, 0.821); at (0.030, -0.453, -1.795)
H8: force (-0.247, -1.004, 0.142); at (1.572, 1.086, 1.125)

## O=[N+]([O-])c1ccc(C2CC2)cc1

Energy above the relaxed shape: 0.345 eV

O1: force (2.947, -2.181, 3.161); at (1.039, 2.628, -3.457)
N2: force (-1.949, 1.718, -2.462); at (1.850, 2.019, -2.574)
O3: force (-0.893, 0.163, -0.294); at (3.070, 2.098, -2.581)
C4: force (-0.116, 0.310, -0.410); at (1.227, 1.204, -1.528)
C5: force (-0.118, -0.032, 0.032); at (-0.154, 1.086, -1.501)
C6: force (0.019, 0.019, -0.026); at (-0.736, 0.316, -0.506)
C7: force (0.008, -0.009, 0.012); at (0.046, -0.332, 0.455)
C8: force (0.008, -0.004, 0.015); at (-0.554, -1.159, 1.526)
C9: force (-0.011, -0.015, 0.002); at (-1.877, -0.772, 2.141)
C10: force (-0.014, 0.026, -0.013); at (-1.795, -1.976, 1.258)
C11: force (0.005, 0.006, -0.016); at (1.434, -0.188, 0.394)
C12: force (0.039, 0.006, 0.007); at (2.036, 0.578, -0.594)
H13: force (0.037, 0.005, -0.003); at (-0.748, 1.591, -2.246)
H14: force (0.005, 0.001, -0.003); at (-1.814, 0.224, -0.483)
H15: force (-0.001, 0.007, -0.007); at (0.166, -1.604, 2.199)
H16: force (0.006, -0.009, 0.008); at (-2.355, 0.114, 1.750)
H17: force (0.007, 0.008, -0.024); at (-1.994, -0.925, 3.203)
H18: force (0.006, -0.003, 0.012); at (-2.217, -1.908, 0.266)
H19: force (0.001, -0.007, 0.004); at (-1.855, -2.951, 1.716)
H20: force (-0.001, 0.004, -0.006); at (2.051, -0.682, 1.132)
H21: force (0.015, -0.014, 0.012); at (3.106, 0.696, -0.648)